# Isomers (computed, gas phase, 298.15 K)

## C6H11F2N (±0.008 eV)

isomer: relative enthalpy (eV)
- CC(C)(C)[C@]1(F)N[C@H]1F: 0.080
- CC(C)(C)[C@]1(F)N[C@@H]1F: 0.000

## C17H23N5O2 (±0.04 eV)

- CC[C@](C)(CNC(=O)Nc1cn(C(N)=O)cn1)Cc1ccccc1: 0.000
- NN[C@]1(C/C(=C\c2cnn[nH]2)[C@H](O)c2ccccc2)CCCOC1: 4.226
- C[C@H](c1ccccc1)C1(C(=O)n2nnnc2N(O)C(C)(C)C)CC1: 4.907
- CO[C@H]1[C@H](OC)c2nnc(Cc3ccccn3)nc2C[C@H]1N(C)C: 4.029

## C7H15OPSi (±0.009 eV)

- C=C[C@H](O/C=C\[SiH3])P(C)C: 0.022
- C=C[C@H](O/C=C/[SiH3])P(C)C: 0.000

## C6H12ClNO2 (±0.02 eV)

- O=C(CCCl)NCCCO: 0.000
- COCC(=O)N(C)CCCl: 1.015
- CN(CCCO)C(=O)CCl: 0.479
- COCCC(=O)N(C)CCl: 0.853
- CN(CCCl)C(=O)CCO: 0.359

## C13H18N2O2 (±0.03 eV)

- COC(=O)[C@H]1CCNC[C@@H]1Cc1cccnc1: 1.270
- c1nnc2c(c1COC1CCCCC1)OCC2: 2.856
- CO/C(Cc1ccc(C)cc1)=N/CNC(C)=O: 1.201
- CCO[C@H]1CCCc2cc(/C=N/O)ncc2C1: 2.962
- C(/Cc1ccon1)=N\[C@]12CCCC[C@H]1OCC2: 3.364
- CC(=O)NN1CCO[C@H](Cc2ccccc2)C1: 2.166
- CC(=O)NC[C@H](CCC(N)=O)c1ccccc1: 0.000
- CC(=O)N[C@H]1CN(Cc2ccccc2)CCO1: 1.377

## C12H17F3N4O2 (±0.013 eV)

- Cc1nnc(CO[C@]23COCC[C@H]2CCN3)n1C(F)(F)F: 0.000
- Cc1nnc(CO[C@]23COCC[C@@H]2CCN3)n1C(F)(F)F: 0.089

## C7H16N2 (±0.018 eV)

- CNCC[C@H]1CCCN1: 0.385
- CC(C)C1NCCCN1: 0.000
- CN[C@H]1CCCNCC1: 0.495

## C14H17N5O4 (±0.014 eV)

- CN[C@]1(C(=O)NC[C@@H](CO)C(=O)n2nnc3ccccc32)CO1: 0.007
- CN[C@]1(C(=O)NC[C@H](CO)C(=O)n2nnc3ccccc32)CO1: 0.000